**Computed conformers (gas phase, atoms numbered as in the SMILES, hydrogens last, ±0.4 kJ/mol)**

N[C@@H]1CCOCN1/C=C/[C@@H]1CCCCN1:

conformer  shape                                                                           relative energy (kJ/mol)
1          H16-N1-C2-C3 -179°; C6-N7-C8-C9 156°; C8-C9-C10-C11 142°; C9 on C10 equatorial  0.00
2          H16-N1-C2-C3 -178°; C6-N7-C8-C9 163°; C8-C9-C10-C11 139°; C9 on C10 equatorial  0.02
3          H16-N1-C2-C3 68°; C6-N7-C8-C9 -169°; C8-C9-C10-C11 139°; C9 on C10 equatorial   3.31
4          H16-N1-C2-C3 -66°; C6-N7-C8-C9 171°; C8-C9-C10-C11 142°; C9 on C10 equatorial   6.49
5          H16-N1-C2-C3 65°; C6-N7-C8-C9 159°; C8-C9-C10-C11 140°; C9 on C10 equatorial    8.18

N[C@@H]1CCOCN1/C=C/[C@H]1CCCCN1:

conformer  shape                                                                          relative energy (kJ/mol)
1          H16-N1-C2-C3 -179°; C6-N7-C8-C9 166°; C8-C9-C10-C11 0°; C9 on C10 equatorial   0.00
2          H16-N1-C2-C3 -176°; C6-N7-C8-C9 -11°; C8-C9-C10-C11 -1°; C9 on C10 equatorial  4.57
3          H16-N1-C2-C3 -65°; C6-N7-C8-C9 172°; C8-C9-C10-C11 -1°; C9 on C10 equatorial   5.73
4          H16-N1-C2-C3 -66°; C6-N7-C8-C9 171°; C8-C9-C10-C11 122°; C9 on C10 equatorial  9.19
5          H16-N1-C2-C3 62°; C6-N7-C8-C9 166°; C8-C9-C10-C11 -138°; C9 on C10 equatorial  9.36

N[C@@H]1CCOCN1/C=C\[C@H]1CCCCN1:

conformer  shape                                                                         relative energy (kJ/mol)
1          H16-N1-C2-C3 -50°; C6-N7-C8-C9 50°; C8-C9-C10-C11 136°; C9 on C10 equatorial  0.00
2          H16-N1-C2-C3 58°; C6-N7-C8-C9 -173°; C8-C9-C10-C11 139°                       1.57
3          H16-N1-C2-C3 66°; C6-N7-C8-C9 -72°; C8-C9-C10-C11 -160°                       3.71
4          H16-N1-C2-C3 -175°; C6-N7-C8-C9 61°; C8-C9-C10-C11 136°                       6.56
5          H16-N1-C2-C3 66°; C6-N7-C8-C9 -80°; C8-C9-C10-C11 114°                        8.84

CC[C@@H]1C[C@@H](CN)C[C@H](C(C)C)C1:

conformer  shape                                                                                                                                   relative energy (kJ/mol)
1          C1-C2-C3-C4 -174°; C4-C5-C6-N7 -61°; C5-C6-N7-H25 64°; C8-C9-C10-C11 57°; C2 on C3 equatorial; C6 on C5 axial; C10 on C9 equatorial     0.00
2          C1-C2-C3-C4 -64°; C4-C5-C6-N7 -61°; C5-C6-N7-H25 -171°; C8-C9-C10-C11 179°; C2 on C3 equatorial; C6 on C5 axial; C10 on C9 equatorial   0.35
3          C1-C2-C3-C4 -173°; C4-C5-C6-N7 -175°; C5-C6-N7-H25 -72°; C8-C9-C10-C11 168°; C2 on C3 equatorial; C6 on C5 axial; C10 on C9 equatorial  1.04
4          C1-C2-C3-C4 63°; C4-C5-C6-N7 -174°; C5-C6-N7-H25 53°; C8-C9-C10-C11 -58°; C2 on C3 equatorial; C6 on C5 axial; C10 on C9 equatorial     3.71
5          C1-C2-C3-C4 -63°; C4-C5-C6-N7 65°; C5-C6-N7-H25 -171°; C8-C9-C10-C11 57°; C2 on C3 equatorial; C6 on C5 axial; C10 on C9 equatorial     10.91

CP(C)/C=C\OCc1ccc(F)cc1:

conformer  shape                                                                    relative energy (kJ/mol)
1          C1-P2-C4-C5 73°; C4-C5-O6-C7 152°; C5-O6-C7-C8 -68°; O6-C7-C8-C9 151°    0.00
2          C1-P2-C4-C5 146°; C4-C5-O6-C7 5°; C5-O6-C7-C8 72°; O6-C7-C8-C9 -159°     0.89
3          C1-P2-C4-C5 -157°; C4-C5-O6-C7 173°; C5-O6-C7-C8 -68°; O6-C7-C8-C9 140°  3.03
4          C1-P2-C4-C5 -172°; C4-C5-O6-C7 158°; C5-O6-C7-C8 -77°; O6-C7-C8-C9 105°  4.64

C=C(C)/C=N\Cc1ccc(F)cc1:

conformer  shape                                                   relative energy (kJ/mol)
1          C1-C2-C4-N5 53°; C4-N5-C6-C7 -107°; N5-C6-C7-C8 144°    0.00
2          C1-C2-C4-N5 51°; C4-N5-C6-C7 -105°; N5-C6-C7-C8 -30°    0.00
3          C1-C2-C4-N5 -50°; C4-N5-C6-C7 103°; N5-C6-C7-C8 -168°   0.21
4          C1-C2-C4-N5 48°; C4-N5-C6-C7 143°; N5-C6-C7-C8 43°      1.45
5          C1-C2-C4-N5 -166°; C4-N5-C6-C7 169°; N5-C6-C7-C8 -158°  4.95